Isomers, computed (gas phase, 298.15 K)

C14H23NO4 (±0.013 eV):

isomer: relative enthalpy (eV)
O=C(O)[C@@H]1C[C@@H](CCO)CC[C@H]1C(=O)N1CCCC1: 0.143
O=C(O)[C@@H]1C[C@@H](CCO)CC[C@@H]1C(=O)N1CCCC1: 0.112
O=C(O)[C@@H]1C[C@H](CCO)CC[C@@H]1C(=O)N1CCCC1: 0.104
O=C(O)[C@@H]1C[C@H](CCO)CC[C@H]1C(=O)N1CCCC1: 0.000

C11H12ClNOS (±0.011 eV):

C[S@@](=O)CC[C@@H](Cl)c1ccc(C#N)cc1: 0.038
C[S@@](=O)CC[C@H](Cl)c1ccc(C#N)cc1: 0.000

C12H17NS (±0.01 eV):

Nc1ccc([C@H]2CC[C@@H](S)CC2)cc1: 0.045
Nc1ccc([C@H]2CC[C@H](S)CC2)cc1: 0.000

C9H7NO2 (±0.01 eV):

N#C[C@@H](C=O)/C=C\c1ccco1: 0.042
N#C[C@@H](C=O)/C=C/c1ccco1: 0.000

C5H9NO2S (±0.008 eV):

C[S@@](=O)CC(=N)[C@@H]1CO1: 0.003
C[S@@](=O)CC(=N)[C@H]1CO1: 0.000

C12H14N6O4S (±0.04 eV):

NNc1cc(CNC(=O)c2csnc2NO)cc(O)c1C(N)=O: 0.051
CNc1c(S(C)(=O)=O)nc(N)c(C#N)c1N(C#N)C(=O)[C@@H](C)O: 0.000